Enthalpies of homolysis (calculated, gas phase, 298.15 K, from a machine-learned potential, ±2 kJ/mol):

**O=COCS**

bond: radicals formed, enthalpy of homolysis (kJ/mol)
- C-O: [CH]=O (formyl radical) + [O]CS, 414
- C-O: [O]C=O + [CH2]S, 357
- C-S: [CH2]OC=O + [SH] (sulfanyl radical), 311
- C-H: O=[C]OCS + [H] (hydrogen atom), 417
- C-H: O=CO[CH]S + [H] (hydrogen atom), 405
- S-H: O=COC[S] + [H] (hydrogen atom), 368

**COC(CC(F)F)OC**

- C-O: [CH3] (methyl radical) + COC([O])CC(F)F, 348
- C-O: C[O] (methoxy radical) + CO[CH]CC(F)F, 370
- C-C: CO[CH]OC + [CH2]C(F)F, 381
- C-C: [CH2]C(OC)OC + F[CH]F, 405
- C-F: COC(C[CH]F)OC + [F] (fluorine atom), 510
- C-H: [CH2]OC(CC(F)F)OC + [H] (hydrogen atom), 403
- C-H: CO[C](CC(F)F)OC + [H] (hydrogen atom), 404
- C-H: COC([CH]C(F)F)OC + [H] (hydrogen atom), 431
- C-H: COC(C[C](F)F)OC + [H] (hydrogen atom), 428

**N#CC1CC(C=O)CO1**

- C-C: [C]#N + O=CC1C[CH]OC1, 471
- C-C: N#CC1C[CH]CO1 + [CH]=O (formyl radical), 338
- C-H: N#C[C]1CC(C=O)CO1 + [H] (hydrogen atom), 361
- C-H: N#CC1[CH]C(C=O)CO1 + [H] (hydrogen atom), 423
- C-H: N#CC1C[C](C=O)CO1 + [H] (hydrogen atom), 372
- C-H: N#CC1CC([C]=O)CO1 + [H] (hydrogen atom), 377
- C-H: N#CC1CC(C=O)[CH]O1 + [H] (hydrogen atom), 396